Conformers of COC(=O)C/C=C/C(F)(F)F, computed (gas phase, atoms numbered as in the SMILES, hydrogens last, ±0.1 kcal/mol):

conformer,shape,ΔE (kcal/mol)
1,C1-O2-C3-O4 -1°; O2-C3-C5-C6 162°; C3-C5-C6-C7 -134°; C6-C7-C8-F9 120°,0.00
2,C1-O2-C3-O4 0°; O2-C3-C5-C6 -171°; C3-C5-C6-C7 129°; C6-C7-C8-F9 118°,0.03
3,C1-O2-C3-O4 -1°; O2-C3-C5-C6 153°; C3-C5-C6-C7 -133°; C6-C7-C8-F9 -124°,0.04
4,C1-O2-C3-O4 0°; O2-C3-C5-C6 52°; C3-C5-C6-C7 119°; C6-C7-C8-F9 122°,0.32
5,C1-O2-C3-O4 -1°; O2-C3-C5-C6 174°; C3-C5-C6-C7 -2°; C6-C7-C8-F9 120°,0.89